Reaction enthalpies from bond strengths, computed (gas phase, 298.15 K, bond dissociation enthalpies in kJ/mol, ±2 kJ/mol)

C=CC(CC(C=C)C(=O)OC)OC + water (O) -> methyl hydroperoxide (COO) + C=CCCC(C=C)C(=O)OC: ΔH 259.8 kJ/mol
  broken: O-C in C=CC(CC(C=C)C(=O)OC)OC 310.0, O-H in water (O) 496.4
  formed: O-O in methyl hydroperoxide (COO) 184.3, C-H in C=CCCC(C=C)C(=O)OC 362.3